Calculated vibrations (gas phase, harmonic)

C=C/C=C(/C(=O)Oc1ccccc1)[S@](C)=O, C12H12O3S:

Frequencies (harmonic, cm-1): 20, 36, 43, 68, 81, 126, 144, 189, 192, 212, 229, 244, 280, 297, 342, 385, 394, 417, 438, 480, 511, 559, 622, 661, 683, 699, 701, 743, 768, 788, 841, 855, 926, 945, 959, 962, 978, 982, 984, 1000, 1004, 1023, 1045, 1049, 1096, 1111, 1173, 1184, 1205, 1234, 1284, 1314, 1323, 1324, 1343, 1349, 1451, 1462, 1472, 1491, 1529, 1619, 1644, 1649, 1669, 1765, 3051, 3144, 3152, 3157, 3176, 3189, 3197, 3206, 3214, 3220, 3229, 3249
Zero-point energy: 561 kJ/mol
Entropy at 298.15 K (vibrations below 60 cm^-1 counted as 60): 531.8 J/(mol K)
Rotational constants (GHz): 0.939, 0.243, 0.209

CC#CC[C@H](C)OC(=O)C[S@](C)=O, C9H14O3S:

Frequencies (harmonic, cm-1): 19, 34, 46, 60, 73, 82, 102, 144, 195, 216, 224, 233, 246, 268, 313, 320, 366, 375, 395, 412, 467, 524, 595, 681, 691, 771, 801, 838, 888, 908, 938, 953, 993, 1003, 1055, 1058, 1087, 1116, 1138, 1141, 1167, 1172, 1227, 1266, 1300, 1325, 1334, 1394, 1400, 1420, 1422, 1451, 1455, 1473, 1474, 1492, 1494, 1498, 1507, 1788, 2322, 3042, 3044, 3045, 3047, 3085, 3086, 3100, 3117, 3123, 3128, 3140, 3150, 3156, 3160
Zero-point energy: 572 kJ/mol
Entropy at 298.15 K (vibrations below 60 cm^-1 counted as 60): 536.8 J/(mol K)
Rotational constants (GHz): 0.779, 0.565, 0.374

N#CCC(=O)CCNc1nc(N(C#Cn2cccc2)C(F)F)ns1, C14H12F2N6OS:

Frequencies (harmonic, cm-1): 9, 15, 22, 28, 33, 36, 44, 50, 62, 87, 98, 114, 116, 142, 172, 220, 251, 264, 294, 300, 340, 351, 359, 373, 393, 423, 440, 446, 472, 480, 498, 530, 580, 590, 607, 615, 627, 636, 662, 708, 733, 740, 789, 806, 828, 852, 857, 859, 879, 892, 914, 924, 959, 990, 998, 1055, 1069, 1079, 1090, 1101, 1108, 1118, 1134, 1177, 1201, 1239, 1251, 1267, 1283, 1314, 1345, 1349, 1391, 1402, 1404, 1405, 1421, 1437, 1445, 1457, 1467, 1478, 1506, 1546, 1578, 1583, 1595, 1784, 2312, 2366, 3038, 3058, 3078, 3092, 3102, 3145, 3182, 3253, 3264, 3281, 3286, 3636
Zero-point energy: 674 kJ/mol
Entropy at 298.15 K (vibrations below 60 cm^-1 counted as 60): 686.2 J/(mol K)
Rotational constants (GHz): 0.220, 0.133, 0.096

O/N=C/c1nnc(O)o1, C3H3N3O3:

Frequencies (harmonic, cm-1): 105, 127, 159, 279, 377, 407, 420, 442, 448, 517, 703, 727, 752, 853, 945, 986, 1005, 1026, 1086, 1216, 1266, 1338, 1437, 1523, 1592, 1658, 1692, 3174, 3813, 3836
Zero-point energy: 203 kJ/mol
Entropy at 298.15 K (vibrations below 60 cm^-1 counted as 60): 362.1 J/(mol K)
Rotational constants (GHz): 5.300, 0.898, 0.768